# Enthalpies of isomers of C2H5FN2O, computed (isolated molecules, 298.15 K, machine-learned potential, ±0.16 kcal/mol)

| isomer | relative enthalpy (kcal/mol) |
| --- | --- |
| NC/C(F)=N/O | 0.0 |
| NC/C(F)=N\O | 1.9 |